# Geometry and vibrations of C1Cc2nc3nnn(Cc4nnsn4)c3nc2C1, C9H8N8S (calculated, gas phase, Å, at the energy minimum)

26
C1Cc2nc3nnn(Cc4nnsn4)c3nc2C1
N -1.6021 -2.6465 -1.2591
H 2.9577 -0.4247 0.8321
C 3.1400 1.7426 1.0298
C 2.4038 0.4111 1.2675
C -2.4423 -2.5239 -0.2555
C -2.8684 -1.2037 0.3154
N -2.2046 -0.0989 -0.3138
C 1.1249 0.6011 0.5088
C 2.6619 2.2249 -0.3518
H -3.9382 -1.0668 0.1723
H 2.2319 0.1824 2.3165
N 0.0169 -0.0995 0.6730
H 4.2205 1.6421 1.0917
S -1.4532 -4.2371 -1.5107
C -0.8040 1.3567 -1.1052
H 2.6733 3.3058 -0.4682
N -2.8144 0.6146 -1.2985
C 1.2735 1.6600 -0.4396
N -1.9927 1.4951 -1.7725
H 3.2757 1.7986 -1.1492
C -0.9310 0.3270 -0.1707
H 2.8259 2.4616 1.7866
N -2.4816 -4.7200 -0.3100
N -2.9456 -3.6721 0.2917
N 0.3278 2.0632 -1.2642
H -2.6557 -1.1937 1.3835

Vibrational wavenumbers, cm⁻¹: 13, 29, 38, 107, 126, 171, 198, 225, 242, 301, 351, 358, 402, 439, 455, 523, 547, 608, 618, 640, 673, 684, 694, 710, 737, 738, 812, 840, 843, 850, 874, 878, 890, 928, 961, 1022, 1026, 1051, 1118, 1131, 1151, 1184, 1200, 1225, 1231, 1249, 1290, 1312, 1317, 1326, 1332, 1347, 1360, 1394, 1419, 1460, 1472, 1480, 1486, 1510, 1516, 1572, 1607, 1622, 3038, 3041, 3062, 3081, 3118, 3121, 3129, 3137
Zero-point energy: 5.061 eV
Entropy at 298.15 K (vibrations below 60 cm^-1 counted as 60): 488.8 J/(mol K)
Rotational constants (GHz): 0.759, 0.236, 0.203